Bond dissociation enthalpies of C#Cc1cnc(CO)cn1 (computed, gas phase, 298.15 K, some bonds left out, ±0.5 kcal/mol)

| bond | radicals formed | bond dissociation enthalpy (kcal/mol) |
| --- | --- | --- |
| C-C | [C]#C + OCc1cn[c]cn1 | 134.1 |
| C-H | C#Cc1[c]nc(CO)cn1 + [H] | 109.3 |
| C-H | C#Cc1cnc(CO)[c]n1 + [H] | 107.0 |
| O-H | C#Cc1cnc(C[O])cn1 + [H] | 106.4 |
| C-C | C#Cc1cn[c]cn1 + [CH2]O | 97.7 |
| C-O | C#Cc1cnc([CH2])cn1 + [OH] | 81.9 |
| C-H | C#Cc1cnc([CH]O)cn1 + [H] | 77.2 |